Tautomeric equilibria (calculated, gas phase, 298.15 K, ±0.02 eV)

| tautomer A | tautomer B | ΔH (A to B) (eV) | ΔG (A to B) (eV) |
| --- | --- | --- | --- |
| CC(=O)c1ccc([N+](=O)[O-])nc1 | C=C(O)c1ccc([N+](=O)[O-])nc1 | 0.464 | 0.481 |
| CC(C)(C)c1ccc(C(N)=O)cn1 | CC(C)(C)c1ccc(C(=N)O)cn1 | 0.499 | 0.511 |
| CC(C)(C)c1ccc(Cc2ccccc2)nc1 | CC(C)(C)C1=CNC(=Cc2ccccc2)C=C1 | 0.738 | 0.738 |
| CC(C)(C)c1ccc(S)cn1 | CC(C)(C)C1=NCC(=S)C=C1 | 1.016 | 1.037 |
| CC(C)(C)c1ccc(S)nc1 | CC(C)(C)c1ccc(=S)[nH]c1 | 0.035 | 0.053 |
| CC(C)c1ccc(-c2ccccc2)cn1 | CC(C)=C1C=CC(c2ccccc2)=CN1 | 0.975 | 0.936 |
| CC(C)c1ccc(C#N)cn1 | CC(C)=C1C=CC(C#N)=CN1 | 0.837 | 0.801 |
| CC(C)c1ccc(C(=O)O)cn1 | CC(C)=C1C=CC(C(=O)O)C=N1 | 1.274 | 1.239 |
| CC(C)c1ccc(C(=O)O)cn1 | CC(C)=C1C=CC(C(=O)O)=CN1 | 0.781 | 0.749 |
| CC(C)c1ccc(C(=O)O)cn1 | CC(C)=c1ccc(=C(O)O)cn1 | 1.780 | 1.726 |